Isomers, calculated (isolated molecules, 298.15 K, machine-learned potential, ±1 kJ/mol)

C15H22FN3O4S:

| isomer | relative enthalpy (kJ/mol) |
| --- | --- |
| C=C[C@@H](CO)[C@@H]1CS[C@@]2(Oc3nc(F)c[nH]3)COCNC[C@]2(O)C1 | 0.0 |
| C=C[C@@H](CO)[C@@H]1CS[C@@]2(Oc3nc(F)c[nH]3)COCNC[C@@]2(O)C1 | 12.8 |
| C=C[C@@H](CO)[C@H]1CS[C@]2(Oc3nc(F)c[nH]3)COCNC[C@@]2(O)C1 | 19.4 |
| C=C[C@@H](CO)[C@H]1CS[C@@]2(Oc3nc(F)c[nH]3)COCNC[C@@]2(O)C1 | 22.6 |

C10H9BrS:

| isomer | relative enthalpy (kJ/mol) |
| --- | --- |
| Br[C@H]1C=C[C@H](c2cccs2)C=C1 | 0.0 |
| Br[C@H]1C=C[C@@H](c2cccs2)C=C1 | 0.2 |

C9H10N2O3:

| isomer | relative enthalpy (kJ/mol) |
| --- | --- |
| O=C(O)CC/C(=N\O)c1ccncc1 | 0.0 |
| O=C(O)CC/C(=N/O)c1ccncc1 | 6.0 |

C7H10O2:

| isomer | relative enthalpy (kJ/mol) |
| --- | --- |
| C=CCC(=O)/C=C\CO | 0.0 |
| C=CCC(=O)/C=C/CO | 0.4 |

C15H20O2:

| isomer | relative enthalpy (kJ/mol) |
| --- | --- |
| c1ccc(C[C@@H]2C[C@@H]3CCOC[C@H]3CO2)cc1 | 0.0 |
| c1ccc(C[C@@H]2C[C@@H]3CCOC[C@@H]3CO2)cc1 | 5.4 |
| c1ccc(C[C@@H]2C[C@H]3CCOC[C@@H]3CO2)cc1 | 11.0 |
| c1ccc(C[C@@H]2C[C@H]3CCOC[C@H]3CO2)cc1 | 27.2 |

C14H15NO3:

| isomer | relative enthalpy (kJ/mol) |
| --- | --- |
| COC/C=C/C=C/C=C/c1ccc([N+](=O)[O-])cc1 | 0.0 |
| COC/C=C/C=C\C=C\c1ccc([N+](=O)[O-])cc1 | 4.9 |
| COC/C=C/C=C/C=C\c1ccc([N+](=O)[O-])cc1 | 10.2 |
| COC/C=C/C=C\C=C/c1ccc([N+](=O)[O-])cc1 | 16.4 |

C7H12BrN:

| isomer | relative enthalpy (kJ/mol) |
| --- | --- |
| CN(C)/C=C/[C@@H]1C[C@H]1Br | 0.0 |
| CN(C)/C=C/[C@@H]1C[C@@H]1Br | 3.0 |
| CN(C)/C=C\[C@@H]1C[C@H]1Br | 12.7 |
| CN(C)/C=C\[C@@H]1C[C@@H]1Br | 18.6 |

C4H7ClOS:

| isomer | relative enthalpy (kJ/mol) |
| --- | --- |
| CS/C=C(\O)CCl | 0.0 |
| CS/C=C(/O)CCl | 11.3 |